## Reaction enthalpies from bond strengths (calculated, isolated molecules, 298.15 K, bond dissociation enthalpies in kJ/mol, ±2 kJ/mol)

CC#CCOC(=O)COC + hydrogen bromide, Br → COCC(=O)OCBr + propyne, C#CC; broken C-C in CC#CCOC(=O)COC 506.7, Br-H in hydrogen bromide, Br 364.7; formed C-Br in COCC(=O)OCBr 281.9, C-H in propyne, C#CC 558.1; ΔH 871.4 - 840.0 = 31.4 kJ/mol